**Bond lengths and angles of CP(C)C[C@H](F)Cl (computed, isolated molecules, atoms numbered as in the SMILES, hydrogens last)**

{"bond": "C1-P2", "length_angstrom": 1.836}
{"bond": "P2-C3", "length_angstrom": 1.834}
{"bond": "P2-C4", "length_angstrom": 1.855}
{"bond": "C4-C5", "length_angstrom": 1.503}
{"bond": "C5-F6", "length_angstrom": 1.370}
{"bond": "C5-Cl7", "length_angstrom": 1.780}
{"bond": "C1-H8", "length_angstrom": 1.089}
{"bond": "C1-H9", "length_angstrom": 1.091}
{"bond": "C1-H10", "length_angstrom": 1.089}
{"bond": "C3-H11", "length_angstrom": 1.090}
{"bond": "C3-H12", "length_angstrom": 1.087}
{"bond": "C3-H13", "length_angstrom": 1.091}
{"bond": "C4-H14", "length_angstrom": 1.091}
{"bond": "C4-H15", "length_angstrom": 1.092}
{"bond": "C5-H16", "length_angstrom": 1.086}

{"angle": "C1-P2-C3", "value_degrees": 99.0}
{"angle": "C1-P2-C4", "value_degrees": 97.3}
{"angle": "C3-P2-C4", "value_degrees": 100.5}
{"angle": "P2-C4-C5", "value_degrees": 112.2}
{"angle": "C4-C5-F6", "value_degrees": 110.2}
{"angle": "C4-C5-Cl7", "value_degrees": 111.4}
{"angle": "F6-C5-Cl7", "value_degrees": 107.8}